## Isomers (computed, isolated molecules, 298.15 K)

### C15H11NO2 (±0.8 kcal/mol)

isomer: enthalpy above the lowest of these (kcal/mol)
O=[N+]([O-])c1ccc([C@@H]2C=C2c2ccccc2)cc1: 98.3
O=C(Cc1cccnc1)c1ccc2ccoc2c1: 0.0

### C11H20N6O3S2 (±0.3 kcal/mol)

CO[C@@H]1S[C@@H](S(N)(=O)=O)NC[C@@]1(C)N[C@@H](N)c1cnccn1: 2.1
CO[C@@H]1S[C@@H](S(N)(=O)=O)NC[C@]1(C)N[C@H](N)c1cnccn1: 5.7
CO[C@@H]1S[C@@H](S(N)(=O)=O)NC[C@]1(C)N[C@@H](N)c1cnccn1: 2.2
CO[C@@H]1S[C@@H](S(N)(=O)=O)NC[C@@]1(C)N[C@H](N)c1cnccn1: 0.0

### C4H7F3OS (±0.4 kcal/mol)

CSCOCC(F)(F)F: 15.4
OCCSCC(F)(F)F: 7.0
CSC[C@@H](O)C(F)(F)F: 4.6
O[C@@H](CS)CC(F)(F)F: 0.0

### C17H20N2O3S (±0.3 kcal/mol)

Cc1cc(COc2ccccc2C[C@@H]2CN(/C=N\O)CO2)cs1: 1.2
Cc1cc(COc2ccccc2C[C@@H]2CN(/C=N/O)CO2)cs1: 0.0